Conformers, computed (gas phase, atoms numbered as in the SMILES, hydrogens last, ±0.4 kJ/mol)

[SiH3]C[P@@H]CCl:

conformer,shape,energy above the lowest (kJ/mol)
1,Si1-C2-P3-C4 -164°; C2-P3-C4-Cl5 50°,0.00
2,Si1-C2-P3-C4 71°; C2-P3-C4-Cl5 47°,0.35
3,Si1-C2-P3-C4 -168°; C2-P3-C4-Cl5 169°,7.82
4,Si1-C2-P3-C4 -79°; C2-P3-C4-Cl5 167°,9.22
5,Si1-C2-P3-C4 78°; C2-P3-C4-Cl5 167°,9.96

NCC[SiH2]N:

conformer,shape,energy above the lowest (kJ/mol)
1,H6-N1-C2-C3 64°; N1-C2-C3-Si4 53°; C2-C3-Si4-N5 -77°; C3-Si4-N5-H14 -155°,0.00
2,H6-N1-C2-C3 65°; N1-C2-C3-Si4 -71°; C2-C3-Si4-N5 57°; C3-Si4-N5-H14 -165°,5.79
3,H6-N1-C2-C3 65°; N1-C2-C3-Si4 51°; C2-C3-Si4-N5 163°; C3-Si4-N5-H14 -58°,7.15
4,H6-N1-C2-C3 -64°; N1-C2-C3-Si4 -71°; C2-C3-Si4-N5 60°; C3-Si4-N5-H14 -159°,9.31
5,H6-N1-C2-C3 -178°; N1-C2-C3-Si4 -175°; C2-C3-Si4-N5 179°; C3-Si4-N5-H14 -56°,10.23

ClC[C@@H]1CCO1:

conformer,shape,energy above the lowest (kJ/mol)
1,Cl1-C2-C3-C4 -75°,0.00
2,Cl1-C2-C3-C4 44°,1.53
3,Cl1-C2-C3-C4 174°,5.46

C=C[C@@H](OC)O/C=C/C(=O)O:

conformer,shape,energy above the lowest (kJ/mol)
1,C1-C2-C3-O4 -141°; C2-C3-O4-C5 -170°; C2-C3-O6-C7 -68°; C3-O6-C7-C8 -179°; C7-C8-C9-O10 180°,0.00
2,C1-C2-C3-O4 -130°; C2-C3-O4-C5 59°; C2-C3-O6-C7 172°; C3-O6-C7-C8 175°; C7-C8-C9-O10 0°,0.79
3,C1-C2-C3-O4 -131°; C2-C3-O4-C5 63°; C2-C3-O6-C7 167°; C3-O6-C7-C8 7°; C7-C8-C9-O10 180°,1.39
4,C1-C2-C3-O4 121°; C2-C3-O4-C5 -172°; C2-C3-O6-C7 84°; C3-O6-C7-C8 -4°; C7-C8-C9-O10 0°,1.83
5,C1-C2-C3-O4 23°; C2-C3-O4-C5 72°; C2-C3-O6-C7 167°; C3-O6-C7-C8 5°; C7-C8-C9-O10 179°,3.48

C=C[C@@H](OC)O/C=C\C(=O)O:

conformer,shape,energy above the lowest (kJ/mol)
1,C1-C2-C3-O4 9°; C2-C3-O4-C5 -170°; C2-C3-O6-C7 -63°; C3-O6-C7-C8 178°; C7-C8-C9-O10 -180°,0.00
2,C1-C2-C3-O4 9°; C2-C3-O4-C5 -171°; C2-C3-O6-C7 -63°; C3-O6-C7-C8 -179°; C7-C8-C9-O10 -179°,1.05
3,C1-C2-C3-O4 -141°; C2-C3-O4-C5 -170°; C2-C3-O6-C7 -67°; C3-O6-C7-C8 -179°; C7-C8-C9-O10 180°,1.75
4,C1-C2-C3-O4 132°; C2-C3-O4-C5 -171°; C2-C3-O6-C7 -66°; C3-O6-C7-C8 177°; C7-C8-C9-O10 1°,4.94
5,C1-C2-C3-O4 127°; C2-C3-O4-C5 -178°; C2-C3-O6-C7 72°; C3-O6-C7-C8 173°; C7-C8-C9-O10 -6°,6.50

CC(=O)OB(O)N(C)S(=O)(=O)c1ccsc1:

conformer,shape,energy above the lowest (kJ/mol)
1,C1-C2-O4-B5 177°; C2-O4-B5-O6 6°; O4-B5-O6-H20 -3°; O4-B5-N7-C8 -166°; B5-N7-S9-O10 30°; hydrogen bond O6-H···O3 1.86 Å,0.00
2,C1-C2-O4-B5 -178°; C2-O4-B5-O6 -4°; O4-B5-O6-H20 2°; O4-B5-N7-C8 170°; B5-N7-S9-O10 -174°; hydrogen bond O6-H···O3 1.87 Å,0.58
3,C1-C2-O4-B5 150°; C2-O4-B5-O6 -34°; O4-B5-O6-H20 -172°; O4-B5-N7-C8 -6°; B5-N7-S9-O10 -150°; hydrogen bond O6-H···O11 1.83 Å,7.26
4,C1-C2-O4-B5 -148°; C2-O4-B5-O6 35°; O4-B5-O6-H20 -179°; O4-B5-N7-C8 4°; B5-N7-S9-O10 -153°; hydrogen bond O6-H···O11 1.85 Å,8.35